**Tautomeric equilibria, computed (isolated molecules, 298.15 K, from a machine-learned potential, ±0.018 eV)**

tautomer A	tautomer B	ΔH (A to B) (eV)	ΔG (A to B) (eV)	B at equilibrium (%)
COC(O)=NCC(=N)O	COC(=O)NCC(N)=O	-1.292	-1.299	>99
COC(=O)NCC(=N)O	COC(=O)NCC(N)=O	-0.548	-0.536	>99
COC(=O)NC=C(N)O	COC(=O)NCC(N)=O	-0.895	-0.923	>99
COC(O)=NCC(N)=O	COC(=O)NCC(N)=O	-0.758	-0.795	>99
CC=CCC=O	CC=CC=CO	0.165	0.198	<1